Computed vibrations (gas phase, harmonic)

O=C(COc1ccccc1)CC1CCC1, C13H16O2

Frequencies (harmonic, cm-1): 13, 35, 44, 81, 83, 116, 163, 199, 264, 269, 325, 366, 412, 420, 449, 518, 541, 546, 600, 628, 661, 705, 764, 767, 790, 799, 832, 838, 846, 905, 914, 937, 951, 981, 983, 991, 999, 1014, 1045, 1076, 1100, 1109, 1128, 1141, 1171, 1173, 1199, 1206, 1223, 1257, 1259, 1261, 1270, 1280, 1292, 1300, 1333, 1352, 1362, 1378, 1418, 1449, 1484, 1484, 1491, 1493, 1519, 1534, 1638, 1652, 1768, 3017, 3045, 3052, 3053, 3069, 3070, 3084, 3110, 3113, 3122, 3134, 3186, 3192, 3205, 3211, 3216
Zero-point energy: 7.158 eV
Entropy at 298.15 K (vibrations below 60 cm^-1 counted as 60): 493.5 J/(mol K)
Rotational constants (GHz): 0.847, 0.403, 0.332

O=C(CS)CC(F)(F)F, C4H5F3OS

Frequencies (harmonic, cm-1): 25, 52, 94, 144, 174, 266, 318, 336, 420, 498, 542, 553, 589, 690, 748, 812, 843, 870, 952, 1022, 1084, 1176, 1187, 1238, 1272, 1286, 1329, 1372, 1469, 1476, 1777, 2702, 3091, 3092, 3161, 3164
Zero-point energy: 2.469 eV
Entropy at 298.15 K (vibrations below 60 cm^-1 counted as 60): 408.3 J/(mol K)
Rotational constants (GHz): 2.425, 0.764, 0.679

O=C(CS)CCc1ccccc1, C10H12OS

Frequencies (harmonic, cm-1): 40, 50, 65, 83, 128, 194, 211, 254, 314, 353, 406, 411, 500, 526, 568, 592, 628, 712, 740, 760, 776, 784, 835, 862, 914, 941, 977, 989, 1006, 1017, 1020, 1031, 1051, 1099, 1125, 1171, 1182, 1200, 1220, 1232, 1242, 1265, 1334, 1360, 1369, 1393, 1463, 1466, 1487, 1494, 1533, 1631, 1654, 1762, 2683, 3035, 3060, 3068, 3099, 3117, 3147, 3167, 3179, 3188, 3196, 3206
Zero-point energy: 5.304 eV
Entropy at 298.15 K (vibrations below 60 cm^-1 counted as 60): 453.7 J/(mol K)
Rotational constants (GHz): 1.153, 0.660, 0.555

O=C(CS)CCl, C3H5ClOS

Frequencies (harmonic, cm-1): 20, 83, 186, 200, 276, 402, 486, 607, 696, 789, 807, 833, 949, 1023, 1130, 1186, 1244, 1276, 1313, 1467, 1471, 1771, 2701, 3093, 3101, 3164, 3182
Zero-point energy: 2.074 eV
Entropy at 298.15 K (vibrations below 60 cm^-1 counted as 60): 362.4 J/(mol K)
Rotational constants (GHz): 3.444, 1.338, 1.082

O=C(CS)COc1ccccc1, C9H10O2S

Frequencies (harmonic, cm-1): 38, 45, 71, 87, 163, 209, 275, 281, 298, 379, 420, 463, 516, 525, 564, 598, 630, 705, 707, 767, 786, 807, 814, 837, 905, 982, 1000, 1006, 1014, 1020, 1046, 1097, 1109, 1159, 1172, 1199, 1242, 1258, 1292, 1294, 1333, 1362, 1377, 1458, 1482, 1494, 1534, 1638, 1652, 1774, 2709, 3065, 3086, 3124, 3156, 3187, 3194, 3206, 3211, 3216
Zero-point energy: 4.652 eV
Entropy at 298.15 K (vibrations below 60 cm^-1 counted as 60): 446.8 J/(mol K)
Rotational constants (GHz): 1.457, 0.500, 0.437

O=C(C[N+](=O)[O-])C[N+](=O)[O-], C3H4N2O5

Frequencies (harmonic, cm-1): 25, 59, 61, 85, 185, 226, 333, 426, 463, 477, 539, 593, 649, 735, 762, 827, 939, 949, 999, 1019, 1197, 1217, 1276, 1328, 1348, 1405, 1408, 1456, 1462, 1618, 1627, 1784, 3108, 3109, 3178, 3202
Zero-point energy: 2.484 eV
Entropy at 298.15 K (vibrations below 60 cm^-1 counted as 60): 410.5 J/(mol K)
Rotational constants (GHz): 1.939, 1.107, 0.829